Reaction enthalpies from bond strengths (calculated, gas phase, 298.15 K, bond dissociation enthalpies in kJ/mol, from a machine-learned potential, ±2 kJ/mol)

Oc1cc2ccccc2[nH]1 + CCl → C + Oc1cc2cccc(Cl)c2[nH]1; broken H-C in Oc1cc2ccccc2[nH]1 474.9, C-Cl in CCl 349.7; formed H-C in C 438.0, C-Cl in Oc1cc2cccc(Cl)c2[nH]1 413.5; ΔH 824.6 - 851.5 = -26.9 kJ/mol

CCc1cccc(NC(=O)CCO)c1 + Cl → OCCCl + CCc1cccc(NC=O)c1; broken C-C in CCc1cccc(NC(=O)CCO)c1 377.0, Cl-H in Cl 431.1; formed C-Cl in OCCCl 360.0, C-H in CCc1cccc(NC=O)c1 392.4; ΔH 808.1 - 752.4 = 55.7 kJ/mol

Nc1ncc(Br)nn1 + F → NF + Brc1cncnn1; broken N-C in Nc1ncc(Br)nn1 473.2, F-H in F 570.3; formed N-F in NF 291.8, C-H in Brc1cncnn1 465.7; ΔH 1043.5 - 757.5 = 286.0 kJ/mol